## Calculated heats of reaction (isolated molecules, 298.15 K, from a machine-learned potential, ±0.9 kcal/mol)

reaction: ΔH (kcal/mol)
CC(=O)c1cccc(CCCc2ccccc2)c1 + methylamine, CN → CN=C(C)c1cccc(CCCc2ccccc2)c1 + water, O: 0.6
C#Cc1cc(NC(C)=O)[nH]n1 + water, O → C#Cc1cc(N)[nH]n1 + acetic acid, CC(=O)O: 5.2
CC(C)COC[N+](=O)[O-] + methane, C → ethane, CC + CCCOC[N+](=O)[O-]: 4.5
CC=CC(C=O)c1ccc(C#N)cc1 + hydrogen chloride, Cl → CCC(Cl)C(C=O)c1ccc(C#N)cc1: -15.1
O=C(Nc1cc(S)no1)NC1CCNC1 + nitric acid, O[N+](=O)[O-] → O=C(Nc1onc(S)c1[N+](=O)[O-])NC1CCNC1 + water, O: -29.1
O=C(NCc1ccccc1)NCc1ccccc1 + methane, C → CNC(=O)NCc1ccccc1 + toluene, Cc1ccccc1: 5.1